## Acidities (computed, isolated molecules, 298.15 K, machine-learned potential, ±2 kJ/mol)

### CS(=O)(=O)c1cccc(OCC2CC2)c1

| ion formed | atom | deprotonation enthalpy (kJ/mol) |
| --- | --- | --- |
| [CH2-]S(=O)(=O)c1cccc(OCC2CC2)c1 | C | 1520.6 |

### CS(=O)(=O)c1cccc(OCCO)c1

| ion formed | atom | deprotonation enthalpy (kJ/mol) |
| --- | --- | --- |
| CS(=O)(=O)c1cccc(OCC[O-])c1 | O | 1504.5 |
| [CH2-]S(=O)(=O)c1cccc(OCCO)c1 | C | 1515.6 |

### CS(=O)(=O)c1cccc(OCCl)c1

| ion formed | atom | deprotonation enthalpy (kJ/mol) |
| --- | --- | --- |
| [CH2-]S(=O)(=O)c1cccc(OCCl)c1 | C | 1510.4 |

### CS(=O)(=O)c1cccc(OCF)c1

| ion formed | atom | deprotonation enthalpy (kJ/mol) |
| --- | --- | --- |
| [CH2-]S(=O)(=O)c1cccc(OCF)c1 | C | 1512.2 |

### CS(=O)(=O)c1cccc(OCN)c1

| ion formed | atom | deprotonation enthalpy (kJ/mol) |
| --- | --- | --- |
| [CH2-]S(=O)(=O)c1cccc(OCN)c1 | C | 1513.9 |

### CS(=O)(=O)c1cccc(OCS)c1

| ion formed | atom | deprotonation enthalpy (kJ/mol) |
| --- | --- | --- |
| CS(=O)(=O)c1cccc(OC[S-])c1 | S | 1393.1 |
| [CH2-]S(=O)(=O)c1cccc(OCS)c1 | C | 1507.4 |

### CS(=O)(=O)c1cccc(OC[N+](=O)[O-])c1

| ion formed | atom | deprotonation enthalpy (kJ/mol) |
| --- | --- | --- |
| CS(=O)(=O)c1cccc(O[CH-][N+](=O)[O-])c1 | C | 1424.1 |
| [CH2-]S(=O)(=O)c1cccc(OC[N+](=O)[O-])c1 | C | 1501.3 |

### CSCOc1cccc(C(=O)O)c1

| ion formed | atom | deprotonation enthalpy (kJ/mol) |
| --- | --- | --- |
| CSCOc1cccc(C(=O)[O-])c1 | O | 1415.5 |

### CSCOc1cccc(C(C)=O)c1

| ion formed | atom | deprotonation enthalpy (kJ/mol) |
| --- | --- | --- |
| [CH2-]C(=O)c1cccc(OCSC)c1 | C | 1508.7 |